Computed effects of one substituent (isolated molecules, 298.15 K, machine-learned potential, ±2 kJ/mol)

Bond dissociation enthalpy:

substituent: molecule; product; bond dissociation enthalpy (kJ/mol)
acetyl: CC(=O)c1ccc2c(C=O)c[nH]c2c1; CC(=O)c1[c]cc2c(C=O)c[nH]c2c1 + [H]; 469
vinyl: C=Cc1ccc2c(C=O)c[nH]c2c1; C=Cc1[c]cc2c(C=O)c[nH]c2c1 + [H]; 470
methylthio: CSc1ccc2c(C=O)c[nH]c2c1; CSc1[c]cc2c(C=O)c[nH]c2c1 + [H]; 471
benzyl: O=Cc1c[nH]c2cc(Cc3ccccc3)ccc12; O=Cc1c[nH]c2cc(Cc3ccccc3)[c]cc12 + [H]; 472
methyl: Cc1ccc2c(C=O)c[nH]c2c1; Cc1[c]cc2c(C=O)c[nH]c2c1 + [H]; 472
hydroxymethyl: O=Cc1c[nH]c2cc(CO)ccc12; O=Cc1c[nH]c2cc(CO)[c]cc12 + [H]; 473
acetamido: CC(=O)Nc1ccc2c(C=O)c[nH]c2c1; CC(=O)Nc1[c]cc2c(C=O)c[nH]c2c1 + [H]; 474
amino: Nc1ccc2c(C=O)c[nH]c2c1; Nc1[c]cc2c(C=O)c[nH]c2c1 + [H]; 475
cyano: N#Cc1ccc2c(C=O)c[nH]c2c1; N#Cc1[c]cc2c(C=O)c[nH]c2c1 + [H]; 481
hydroxy: O=Cc1c[nH]c2cc(O)ccc12; O=Cc1c[nH]c2cc(O)[c]cc12 + [H]; 481
fluoro: O=Cc1c[nH]c2cc(F)ccc12; O=Cc1c[nH]c2cc(F)[c]cc12 + [H]; 483
nitro: O=Cc1c[nH]c2cc([N+](=O)[O-])ccc12; O=Cc1c[nH]c2cc([N+](=O)[O-])[c]cc12 + [H]; 484

trimethylsilyl: C[Si](C)(C)COC(=O)Cc1ccncc1; C[Si](C)(C)C[O] + O=[C]Cc1ccncc1; 387
chloro: O=C(Cc1ccncc1)OCCl; O=[C]Cc1ccncc1 + [O]CCl; 403
bromo: O=C(Cc1ccncc1)OCBr; O=[C]Cc1ccncc1 + [O]CBr; 403
hydroxy: O=C(Cc1ccncc1)OCO; O=[C]Cc1ccncc1 + [O]CO; 414
H: COC(=O)Cc1ccncc1; C[O] + O=[C]Cc1ccncc1; 420
dimethylamino: CN(C)COC(=O)Cc1ccncc1; CN(C)C[O] + O=[C]Cc1ccncc1; 423
carboxymethyl: O=C(O)CCOC(=O)Cc1ccncc1; [O]CCC(=O)O + O=[C]Cc1ccncc1; 424

Oxidation of the C(=O)-H group with hydrogen peroxide with OO:

substituent: molecule; product; reaction enthalpy (kJ/mol)
isopropyl: CC(C)CC(CC=O)c1ccc(F)cc1; CC(C)CC(CC(=O)O)c1ccc(F)cc1 + O; -375
vinyl: C=CCC(CC=O)c1ccc(F)cc1; C=CCC(CC(=O)O)c1ccc(F)cc1 + O; -373
aminomethyl: NCCC(CC=O)c1ccc(F)cc1; NCCC(CC(=O)O)c1ccc(F)cc1 + O; -373
H: CC(CC=O)c1ccc(F)cc1; CC(CC(=O)O)c1ccc(F)cc1 + O; -373
trifluoromethoxy: O=CCC(COC(F)(F)F)c1ccc(F)cc1; O=C(O)CC(COC(F)(F)F)c1ccc(F)cc1 + O; -371
2-oxopropyl: CC(=O)CCC(CC=O)c1ccc(F)cc1; CC(=O)CCC(CC(=O)O)c1ccc(F)cc1 + O; -368